## Reaction thermochemistry, computed (isolated molecules, 298.15 K, ±2 kJ/mol)

reaction,type,heat of reaction (kJ/mol),ΔG (kJ/mol)
CC(=N)OCC=O + NO = CC(=N)OCC=NO + O,oxime formation,-55,-49
CC(=N)OCC=O + ClCl = N=C(CCl)OCC=O + Cl,chlorination of a saturated carbon,-106,-103
CC(=N)OCC=O + [H][H] = CC(=N)OCCO,hydrogenation of the C=O bond,-87,-48
CC(=N)OCC=O + C#N = CC(=N)OCC(O)C#N,addition of hydrogen cyanide to the carbonyl group,-72,-22
CC(=N)OCCC#N + ClCl = CC(=N)OCC(Cl)C#N + Cl,chlorination of a saturated carbon,-99,-97
CC(=N)OCCC#N + [H][H] = CC(N)OCCC#N,hydrogenation of the C=N bond,-55,-20
CC(=N)OCCC#N + C = CC#N + CCOC(C)=N,exchange of groups with methane,5,-2
CC(=N)OCCC#N + C = C#N + CCCOC(C)=N,exchange of groups with methane,39,35